Calculated interaction energies (isolated molecules, molecules kept rigid in the shapes that they have in contact, zero with the same shapes far apart, ±0.004 eV):

C=O and OC=O, O···H

{"distance_angstrom": 1.38, "energy_ev": -0.089}
{"distance_angstrom": 1.58, "energy_ev": -0.377}
{"distance_angstrom": 1.78, "energy_ev": -0.438}
{"distance_angstrom": 1.98, "energy_ev": -0.408}
{"distance_angstrom": 2.18, "energy_ev": -0.349}
{"distance_angstrom": 2.48, "energy_ev": -0.259}
{"distance_angstrom": 2.78, "energy_ev": -0.188}
{"distance_angstrom": 3.28, "energy_ev": -0.112}
{"distance_angstrom": 3.78, "energy_ev": -0.070}
{"distance_angstrom": 4.78, "energy_ev": -0.033}
{"distance_angstrom": 5.78, "energy_ev": -0.017}
{"distance_angstrom": 7.78, "energy_ev": -0.007}

CP(C)N1CC1 and F, N···H

{"distance_angstrom": 1.22, "energy_ev": -0.110}
{"distance_angstrom": 1.42, "energy_ev": -0.571}
{"distance_angstrom": 1.62, "energy_ev": -0.666}
{"distance_angstrom": 1.82, "energy_ev": -0.619}
{"distance_angstrom": 2.02, "energy_ev": -0.527}
{"distance_angstrom": 2.32, "energy_ev": -0.387}
{"distance_angstrom": 2.62, "energy_ev": -0.273}
{"distance_angstrom": 3.12, "energy_ev": -0.151}
{"distance_angstrom": 3.62, "energy_ev": -0.086}
{"distance_angstrom": 4.62, "energy_ev": -0.032}
{"distance_angstrom": 5.62, "energy_ev": -0.014}
{"distance_angstrom": 7.62, "energy_ev": -0.004}

COC(C)=S and CC(C)=O, S···C

{"distance_angstrom": 3.14, "energy_ev": -0.136}
{"distance_angstrom": 3.34, "energy_ev": -0.217}
{"distance_angstrom": 3.54, "energy_ev": -0.236}
{"distance_angstrom": 3.74, "energy_ev": -0.224}
{"distance_angstrom": 3.94, "energy_ev": -0.200}
{"distance_angstrom": 4.24, "energy_ev": -0.159}
{"distance_angstrom": 4.54, "energy_ev": -0.123}
{"distance_angstrom": 5.04, "energy_ev": -0.079}
{"distance_angstrom": 5.54, "energy_ev": -0.051}
{"distance_angstrom": 6.54, "energy_ev": -0.024}
{"distance_angstrom": 7.54, "energy_ev": -0.014}
{"distance_angstrom": 9.54, "energy_ev": -0.006}

CC=C=CC#N and O, N···H

{"distance_angstrom": 1.67, "energy_ev": -0.081}
{"distance_angstrom": 1.87, "energy_ev": -0.191}
{"distance_angstrom": 2.07, "energy_ev": -0.214}
{"distance_angstrom": 2.27, "energy_ev": -0.202}
{"distance_angstrom": 2.47, "energy_ev": -0.177}
{"distance_angstrom": 2.77, "energy_ev": -0.139}
{"distance_angstrom": 3.07, "energy_ev": -0.107}
{"distance_angstrom": 3.57, "energy_ev": -0.071}
{"distance_angstrom": 4.07, "energy_ev": -0.049}
{"distance_angstrom": 5.07, "energy_ev": -0.026}
{"distance_angstrom": 6.07, "energy_ev": -0.016}
{"distance_angstrom": 8.07, "energy_ev": -0.008}

CCO and COC, H···O

{"distance_angstrom": 1.50, "energy_ev": -0.063}
{"distance_angstrom": 1.70, "energy_ev": -0.233}
{"distance_angstrom": 1.90, "energy_ev": -0.269}
{"distance_angstrom": 2.10, "energy_ev": -0.251}
{"distance_angstrom": 2.30, "energy_ev": -0.215}
{"distance_angstrom": 2.60, "energy_ev": -0.160}
{"distance_angstrom": 2.90, "energy_ev": -0.116}
{"distance_angstrom": 3.40, "energy_ev": -0.069}
{"distance_angstrom": 3.90, "energy_ev": -0.043}
{"distance_angstrom": 4.90, "energy_ev": -0.019}
{"distance_angstrom": 5.90, "energy_ev": -0.010}
{"distance_angstrom": 7.90, "energy_ev": -0.004}

OCC(Br)CO and CC(N)=O, H···O

{"distance_angstrom": 1.38, "energy_ev": -0.179}
{"distance_angstrom": 1.58, "energy_ev": -0.465}
{"distance_angstrom": 1.78, "energy_ev": -0.526}
{"distance_angstrom": 1.98, "energy_ev": -0.493}
{"distance_angstrom": 2.18, "energy_ev": -0.427}
{"distance_angstrom": 2.48, "energy_ev": -0.322}
{"distance_angstrom": 2.78, "energy_ev": -0.234}
{"distance_angstrom": 3.28, "energy_ev": -0.137}
{"distance_angstrom": 3.78, "energy_ev": -0.083}
{"distance_angstrom": 4.78, "energy_ev": -0.036}
{"distance_angstrom": 5.78, "energy_ev": -0.019}
{"distance_angstrom": 7.78, "energy_ev": -0.008}